Reaction energies, calculated (isolated molecules, 298.15 K, machine-learned potential, ±3 kJ/mol)

reaction,type,ΔH (kJ/mol),ΔG (kJ/mol)
CC(CCCl)OC(=O)CC=O + [H][H] -> CC(CCCl)OC(=O)CCO,hydrogenation of the C=O bond,-89,-49
CC(CCCl)OC(=O)C[N+](=O)[O-] + C -> CCCCl + CCOC(=O)C[N+](=O)[O-],exchange of groups with methane,25,12